Calculated deprotonation enthalpies (gas phase, 298.15 K, ±0.018 eV)

Sc1nnc[nH]1:

ion formed: atom | deprotonation enthalpy (eV)
[S-]c1nnc[nH]1: S | 14.237
Sc1nnc[n-]1: N | 14.376

Sc1nnsn1:

[S-]c1nnsn1: S | 14.149

c1[nH]cc2c1CCN2:

c1[n-]cc2c1CCN2: N | 15.669
c1[nH]cc2c1CC[N-]2: N | 16.418